Acidities (calculated, gas phase, 298.15 K, from a machine-learned potential, ±2 kJ/mol):

**C#CCC(=C)C1CO1**

{"ion_formed": "[C-]#CCC(=C)C1CO1", "atom": "C", "deprotonation_enthalpy_kj_per_mol": 1567}

**CSC1CCN(C(=O)O)C(=O)C1**

{"ion_formed": "CSC1[CH-]C(=O)N(C(=O)O)CC1", "atom": "C", "deprotonation_enthalpy_kj_per_mol": 1429}
{"ion_formed": "CSC1CCN(C(=O)[O-])C(=O)C1", "atom": "O", "deprotonation_enthalpy_kj_per_mol": 1431}

**COc1ccc(P(=O)(O)O)o1**

{"ion_formed": "COc1ccc(P(=O)([O-])O)o1", "atom": "O", "deprotonation_enthalpy_kj_per_mol": 1370}

**CNCP(C)n1cncc1CC(C)(O)NS(=O)(=O)c1ccc[nH]1**

{"ion_formed": "CNCP(C)n1cncc1CC(C)(O)NS(=O)(=O)c1ccc[n-]1", "atom": "N", "deprotonation_enthalpy_kj_per_mol": 1361}
{"ion_formed": "CNCP(C)n1cncc1CC(C)(O)[N-]S(=O)(=O)c1ccc[nH]1", "atom": "N", "deprotonation_enthalpy_kj_per_mol": 1381}

**C#CCCC(Br)c1ccco1**

{"ion_formed": "[C-]#CCCC(Br)c1ccco1", "atom": "C", "deprotonation_enthalpy_kj_per_mol": 1557}

**COCN(C)C(=O)CC(=O)O**

{"ion_formed": "COCN(C)C(=O)[CH-]C(=O)O", "atom": "C", "deprotonation_enthalpy_kj_per_mol": 1404}
{"ion_formed": "COCN(C)C(=O)CC(=O)[O-]", "atom": "O", "deprotonation_enthalpy_kj_per_mol": 1409}

**CN(C)CC(=O)C=CCCc1ccccc1**

{"ion_formed": "CN(C)[CH-]C(=O)C=CCCc1ccccc1", "atom": "C", "deprotonation_enthalpy_kj_per_mol": 1507}

**Cc1[nH]nnc1C#CC(C=O)[Si](C)(CO)c1cnc(NN)o1**

{"ion_formed": "Cc1[nH]nnc1C#C[C-](C=O)[Si](C)(CO)c1cnc(NN)o1", "atom": "C", "deprotonation_enthalpy_kj_per_mol": 1355}
{"ion_formed": "Cc1[n-]nnc1C#CC(C=O)[Si](C)(CO)c1cnc(NN)o1", "atom": "N", "deprotonation_enthalpy_kj_per_mol": 1356}
{"ion_formed": "Cc1[nH]nnc1C#CC(C=O)[Si](C)(CO)c1cnc([N-]N)o1", "atom": "N", "deprotonation_enthalpy_kj_per_mol": 1425}
{"ion_formed": "Cc1[nH]nnc1C#CC(C=O)[Si](C)(CO)c1cnc(N[NH-])o1", "atom": "N", "deprotonation_enthalpy_kj_per_mol": 1547}

**O=[N+]([O-])C[N+](=O)[O-]**

{"ion_formed": "O=[N+]([O-])[CH-][N+](=O)[O-]", "atom": "C", "deprotonation_enthalpy_kj_per_mol": 1352}

**OCC(Cl)c1ccc(C(F)(F)F)cc1**

{"ion_formed": "[O-]CC(Cl)c1ccc(C(F)(F)F)cc1", "atom": "O", "deprotonation_enthalpy_kj_per_mol": 1495}